Computed electron affinities of radicals (gas phase, 298.15 K, from a machine-learned potential, ±0.03 eV):

radical: anion, electron affinity (eV)
CSc1cc2cccc(C([O])=O)c2[nH]1: CSc1cc2cccc(C(=O)[O-])c2[nH]1, 3.984
CSC1=Cc2cccc(C(=O)O)c2[N]1: CSc1cc2cccc(C(=O)O)c2[n-]1, 3.545
COP(=O)(OC)OC1CC(C[NH])CO1: COP(=O)(OC)OC1CC(C[NH-])CO1, 1.146
CSC[N]S(=O)(=O)c1cccc(C#N)c1: CSC[N-]S(=O)(=O)c1cccc(C#N)c1, 3.866